**Reaction energies, calculated (gas phase, 298.15 K, from a machine-learned potential, ±0.03 eV)**

reaction,type,reaction enthalpy (eV)
NC1CCN(CO)C1 → NC1CCN(C=O)C1 + [H][H],loss of hydrogen from the alcohol,0.025
NC1CCN(CO)C1 + ClCl → NC1CCN(CO)C1Cl + Cl,chlorination of a saturated carbon,-1.664
NC1CCN(CO)C1 + ClCl → NC1CC(Cl)N(CO)C1 + Cl,chlorination of a saturated carbon,-1.547
NCC1CCN(CN)C1 + C → CC1CCN(CN)C1 + CN,exchange of groups with methane,0.212
NCC1CCN(CN)C1 + ClCl → NCN1CCC(Cl)(CN)C1 + Cl,chlorination of a saturated carbon,-1.451
NCC1CCN(CN)C1 + ClCl → NCC1CCN(C(N)Cl)C1 + Cl,chlorination of a saturated carbon,-1.660
NCC1CCN(O)C1 + ClCl → NCC1CC(Cl)N(O)C1 + Cl,chlorination of a saturated carbon,-1.440
NCC1CCN(O)C1 + C → CC1CCN(O)C1 + CN,exchange of groups with methane,0.217
NCC1CCN(O)C1 + ClCl → NCC1(Cl)CCN(O)C1 + Cl,chlorination of a saturated carbon,-1.463
NCC1CCN(S)C1 + ClCl → NC(Cl)C1CCN(S)C1 + Cl,chlorination of a saturated carbon,-1.570
NCC1CCN(S)C1 + C → CC1CCN(S)C1 + CN,exchange of groups with methane,0.201
NCC1CCN(S)C1 + ClCl → NCC1CN(S)CC1Cl + Cl,chlorination of a saturated carbon,-1.330
NCN1CCC(Br)C1 + Cl → NCN1CCC(Cl)C1 + Br,exchange of bromine for chlorine,0.078
NCN1CCC(Br)C1 → NCN1CC=CC1 + Br,loss of hydrogen bromide,0.735
NCN1CCC(Br)C1 + N → NCN1CCC(N)C1 + Br,exchange of bromine for amino,0.201
NCN1CCC(Br)C1 → NCN1C=CCC1 + Br,loss of hydrogen bromide,0.547
NCN1CCC(Br)C1 + ClCl → NCN1CC(Br)CC1Cl + Cl,chlorination of a saturated carbon,-1.555
NCN1CCC(Br)C1 + ClCl → NC(Cl)N1CCC(Br)C1 + Cl,chlorination of a saturated carbon,-1.662
NCN1CCC(CO)C1 + C → CC1CCN(CN)C1 + CO,exchange of groups with methane,0.359
NCN1CCC(CO)C1 + ClCl → NCN1CCC(CO)C1Cl + Cl,chlorination of a saturated carbon,-1.557
NCN1CCC(CO)C1 → C=C1CCN(CN)C1 + O,loss of water,0.416
NCN1CCC(CO)C1 + ClCl → NC(Cl)N1CCC(CO)C1 + Cl,chlorination of a saturated carbon,-1.609
NCN1CCC(CO)C1 → NCN1CCC(C=O)C1 + [H][H],loss of hydrogen from the alcohol,0.843
NCN1CCC(O)C1 → NCN1CC=CC1 + O,loss of water,0.507
NCN1CCC(O)C1 → NCN1CCC(=O)C1 + [H][H],loss of hydrogen from the alcohol,0.610
NCN1CCC(O)C1 + ClCl → NCN1CC(O)CC1Cl + Cl,chlorination of a saturated carbon,-1.527
NCN1CCC(O)C1 + ClCl → NCN1CCC(O)C1Cl + Cl,chlorination of a saturated carbon,-1.570
NCN1CCC(O)C1 → NCN1C=CCC1 + O,loss of water,0.319
NCN1CCC(S)C1 + ClCl → NCN1CCC(S)C1Cl + Cl,chlorination of a saturated carbon,-1.599
NCN1CCC(S)C1 + ClCl → NCN1CCC(S)(Cl)C1 + Cl,chlorination of a saturated carbon,-1.232